**Heats of reaction (calculated, isolated molecules, 298.15 K, ±0.8 kcal/mol)**

reaction: reaction enthalpy (kcal/mol), Gibbs energy of reaction (kcal/mol)
O=C(Br)C(=O)OC(F)(F)F + O = O=C(O)C(=O)Br + OC(F)(F)F: -9.7, -11.2
O=C(Br)C(=O)OC(F)(F)F + Cl = O=C(Cl)C(=O)OC(F)(F)F + Br: 0.8, 0.7
O=C(Br)C(=O)c1ccc(Cl)cc1 + C#N = N#CC(O)(C(=O)Br)c1ccc(Cl)cc1: -9.5, 1.8
O=C(Br)C(=O)c1ccc(Cl)cc1 + CN = CN=C(C(=O)Br)c1ccc(Cl)cc1 + O: -5.3, -4.3
O=C(C(=O)C1CC1)c1ccco1 + ClCl = O=C(C(=O)C1CC1)c1occc1Cl + Cl: -22.5, -22.0
O=C(C(=O)C1CC1)c1ccco1 + NO = O=C(C(=NO)C1CC1)c1ccco1 + O: -7.3, -6.1
O=C(C(=O)C1CC1)c1ccncc1 + O[N+](=O)[O-] = O=C(C(=O)C1CC1)c1ccncc1[N+](=O)[O-] + O: -26.5, -24.8
O=C(C(=O)C1CC1)c1ccncc1 + [H][H] = CC(C)C(=O)C(=O)c1ccncc1: -35.1, -27.2
O=C(C(=O)C1CCC1)c1ccco1 + CO = COC(O)(C(=O)C1CCC1)c1ccco1: -11.6, 1.6
O=C(C(=O)C1CCC1)c1ccco1 + ClCl = O=C(C(=O)C1CCC1)c1ccc(Cl)o1 + Cl: -26.4, -25.9
O=C(CCO)C(=O)Oc1ccccc1 + O = O=C(O)C(=O)CCO + Oc1ccccc1: -3.7, -5.2
O=C(CCO)C(=O)Oc1ccccc1 + ClCl = O=C(CCO)C(=O)Oc1ccccc1Cl + Cl: -28.1, -27.4